Calculated conformers (isolated molecules, atoms numbered as in the SMILES, hydrogens last, from a machine-learned potential, ±0.4 kJ/mol)

CC#C/C=C(\O)CB(O)O:

conformer: shape | relative energy (kJ/mol)
1: C4-C5-O6-H15 1°; C4-C5-C7-B8 122°; C5-C7-B8-O9 -150°; C7-B8-O9-H18 -178°; C7-B8-O10-H19 -1° | 0.0
2: C4-C5-O6-H15 2°; C4-C5-C7-B8 95°; C5-C7-B8-O9 -27°; C7-B8-O9-H18 2°; C7-B8-O10-H19 177° | 7.0
3: C4-C5-O6-H15 -2°; C4-C5-C7-B8 -95°; C5-C7-B8-O9 -156°; C7-B8-O9-H18 -178°; C7-B8-O10-H19 -3° | 7.1

Br[C@H]1[C@H]2CCC[C@H]2C[C@@H]1OCc1nc[nH]n1:

1: C8-C9-O10-C11 103°; C9-O10-C11-C12 -63°; O10-C11-C12-N13 -75° | 0.0
2: C8-C9-O10-C11 162°; C9-O10-C11-C12 -74°; O10-C11-C12-N13 -72° | 0.6
3: C8-C9-O10-C11 166°; C9-O10-C11-C12 165°; O10-C11-C12-N13 -74° | 1.2
4: C8-C9-O10-C11 99°; C9-O10-C11-C12 -61°; O10-C11-C12-N13 -73° | 1.9
5: C8-C9-O10-C11 79°; C9-O10-C11-C12 72°; O10-C11-C12-N13 -84° | 2.8

Br[C@H]1[C@H]2CCC[C@@H]2C[C@@H]1OCc1nc[nH]n1:

1: C8-C9-O10-C11 145°; C9-O10-C11-C12 57°; O10-C11-C12-N13 63° | 0.0
2: C8-C9-O10-C11 144°; C9-O10-C11-C12 54°; O10-C11-C12-N13 -111° | 4.7
3: C8-C9-O10-C11 161°; C9-O10-C11-C12 -75°; O10-C11-C12-N13 -76° | 5.4
4: C8-C9-O10-C11 164°; C9-O10-C11-C12 -178°; O10-C11-C12-N13 80° | 6.6
5: C8-C9-O10-C11 88°; C9-O10-C11-C12 -67°; O10-C11-C12-N13 -71° | 7.2

Br[C@H]1[C@@H]2CCC[C@H]2C[C@H]1OCc1nc[nH]n1:

1: C8-C9-O10-C11 -144°; C9-O10-C11-C12 83°; O10-C11-C12-N13 -70° | 0.0
2: C8-C9-O10-C11 -103°; C9-O10-C11-C12 67°; O10-C11-C12-N13 -84° | 3.9
3: C8-C9-O10-C11 -79°; C9-O10-C11-C12 -78°; O10-C11-C12-N13 79° | 4.5

CO[C@H]1C[C@H]2NC[C@H]3NCC[C@H]3[C@@]2(C(C)C)N1:

1: C1-O2-C3-C4 177°; C12-C13-C14-C15 -51° | 0.0
2: C1-O2-C3-C4 81°; C12-C13-C14-C15 -54°; hydrogen bond N17-H···N9 2.28 Å | 0.7
3: C1-O2-C3-C4 177°; C12-C13-C14-C15 -169° | 0.9
4: C1-O2-C3-C4 -58°; C12-C13-C14-C15 64°; C4 on C5 equatorial; N9 on C8 axial; C11 on C12 equatorial; C14 on C13 equatorial; N17 on C13 axial | 7.8
5: C1-O2-C3-C4 -59°; C12-C13-C14-C15 173° | 8.7

CNc1ccccc1CC[C@H]1CC[C@@H](S)[C@H]2CC[C@@H]12:

1: C1-N2-C3-C4 -14°; C7-C8-C9-C10 98°; C8-C9-C10-C11 179°; C9-C10-C11-C12 174°; C13-C14-S15-H38 -50° | 0.0
2: C1-N2-C3-C4 -18°; C7-C8-C9-C10 -106°; C8-C9-C10-C11 60°; C9-C10-C11-C12 63°; C13-C14-S15-H38 -56° | 2.5
3: C1-N2-C3-C4 -15°; C7-C8-C9-C10 -107°; C8-C9-C10-C11 59°; C9-C10-C11-C12 152°; C13-C14-S15-H38 60° | 4.6
4: C1-N2-C3-C4 17°; C7-C8-C9-C10 101°; C8-C9-C10-C11 177°; C9-C10-C11-C12 67°; C13-C14-S15-H38 -51° | 4.9
5: C1-N2-C3-C4 14°; C7-C8-C9-C10 -97°; C8-C9-C10-C11 -177°; C9-C10-C11-C12 175°; C13-C14-S15-H38 60° | 5.8